Computed electron affinities of radicals (gas phase, 298.15 K, machine-learned potential, ±0.5 kcal/mol)

radical: anion; electron affinity (kcal/mol)
- [NH]C(=O)C1=NNCC1: [NH-]C(=O)C1=NNCC1; 66.6
- NC(=O)C1=N[N]CC1: NC(=O)C1=N[N-]CC1; 46.9
- NCCN=C[CH]C(N)=O: NCCN=C[CH-]C(N)=O; 52.1
- [NH]C(=O)CC=NCCN: [NH-]C(=O)CC=NCCN; 73.2
- [C]#CCOC(=O)C(C)N: [C-]#CCOC(=O)C(C)N; 77.7
- C#CCOC(=O)[C](C)N: C#CCOC(=O)[C-](C)N; 24.0
- C#CCOC(=O)C(C)[NH]: C#CCOC(=O)C(C)[NH-]; 31.1
- N=C(C[S])C(F)F: N=C(C[S-])C(F)F; 63.0
- CS[CH]C(=O)O: CS[CH-]C(=O)O; 43.8
- CSCC([O])=O: CSCC(=O)[O-]; 80.5
- [CH2]S(=O)CCS(C)(=O)=O: [CH2-]S(=O)CCS(C)(=O)=O; 54.6
- CS(=O)[CH]CS(C)(=O)=O: CS(=O)[CH-]CS(C)(=O)=O; 54.5
- CS(=O)C[CH]S(C)(=O)=O: CS(=O)C[CH-]S(C)(=O)=O; 59.2
- [CH2]S(=O)(=O)CCS(C)=O: [CH2-]S(=O)(=O)CCS(C)=O; 59.6
- CCC1=C[N]N=N1: CCc1c[n-]nn1; 75.6
- CO[C](N)C(=O)NCN: CO[C-](N)C(=O)NCN; 23.6
- COC([NH])C(=O)NCN: COC([NH-])C(=O)NCN; 43.9
- COC(N)C(=O)[N]CN: COC(N)C(=O)[N-]CN; 71.3
- COC(N)C(=O)NC[NH]: COC(N)C(=O)NC[NH-]; 34.0